Calculated isomers (isolated molecules, 298.15 K):

**C11H20N2O3S (±0.7 kcal/mol)**

isomer: ΔH relative to the lowest isomer listed (kcal/mol)
CC(=O)[C@]1(C)C[C@H](OCCC(N)=O)SC[C@H]1N: 0.0
NS(=O)(=O)[C@H]1C[C@H](C=O)[C@@H]2CCCCN[C@H]2C1: 15.0
O=S(=O)(N[C@H]1CC[C@H]2CO[C@H]2N1)C1CCCC1: 30.2
NS(=O)(=O)[C@H]1CC[C@]2(/C=N/O)CCCC[C@H]2C1: 32.2
CS[C@H]1CC[C@@](C(C)C)([N+](=O)[O-])[C@H](C(C)=O)N1: 67.4

**C7H12O4 (±0.2 kcal/mol)**

O=C(O)CCO/C=C/CCO: 0.0
O=C(O)CCO/C=C\CCO: 0.3

**C6H13N3O4S2 (±0.2 kcal/mol)**

N[C@H]1[C@H](/C=N\O)[C@@H](S(N)(=O)=O)SC[C@H]1O: 0.0
N[C@H]1[C@H](/C=N/O)[C@@H](S(N)(=O)=O)SC[C@H]1O: 0.1
N[C@H]1[C@@H](/C=N/O)[C@@H](S(N)(=O)=O)SC[C@H]1O: 0.5
N[C@H]1[C@H](/C=N\O)[C@@H](S(N)(=O)=O)SC[C@@H]1O: 1.9

**C9H11BO (±0.5 kcal/mol)**

C=CCBOc1ccccc1: 0.0
Cc1ccc(BCC=O)cc1: 14.2
O=CCBCc1ccccc1: 19.7